Calculated heats of reaction (isolated molecules, 298.15 K, ±3 kJ/mol):

{"reaction": "COCC=Cc1cccc(OC)c1 + methane (C) = CC=Cc1cccc(OC)c1 + dimethyl ether (COC)", "reaction_enthalpy_kj_per_mol": 18.6, "gibbs_energy_of_reaction_kj_per_mol": 10.9}
{"reaction": "COCC=Cc1cccc(OC)c1 + 1,3-butadiene (C=CC=C) = COCC1CC=CCC1c1cccc(OC)c1", "reaction_enthalpy_kj_per_mol": -162.4, "gibbs_energy_of_reaction_kj_per_mol": -97.5}
{"reaction": "COCC=Cc1cccc(OC)c1 + hydrogen bromide (Br) = COCC(Br)Cc1cccc(OC)c1", "reaction_enthalpy_kj_per_mol": -68.9, "gibbs_energy_of_reaction_kj_per_mol": -19.5}
{"reaction": "COCC=Cc1cccc(OC)c1 + hydrogen bromide (Br) = COCCC(Br)c1cccc(OC)c1", "reaction_enthalpy_kj_per_mol": -68.1, "gibbs_energy_of_reaction_kj_per_mol": -19.8}
{"reaction": "COCC=Cc1cccc(OC)c1 + chlorine (ClCl) = COc1cccc(C=CCOCCl)c1 + hydrogen chloride (Cl)", "reaction_enthalpy_kj_per_mol": -138.5, "gibbs_energy_of_reaction_kj_per_mol": -133.3}
{"reaction": "COCC=Cc1cccc(OC)c1 + nitric acid (O[N+](=O)[O-]) = COCC=Cc1ccc([N+](=O)[O-])c(OC)c1 + water (O)", "reaction_enthalpy_kj_per_mol": -105.3, "gibbs_energy_of_reaction_kj_per_mol": -99.6}
{"reaction": "COCC=Cc1cccc(OC)c1 + chlorine (ClCl) = COCC=Cc1cc(OC)ccc1Cl + hydrogen chloride (Cl)", "reaction_enthalpy_kj_per_mol": -119.7, "gibbs_energy_of_reaction_kj_per_mol": -116.7}
{"reaction": "COCC=Cc1cccc(OC)c1 + hydrogen chloride (Cl) = COCCC(Cl)c1cccc(OC)c1", "reaction_enthalpy_kj_per_mol": -60.1, "gibbs_energy_of_reaction_kj_per_mol": -12.1}
{"reaction": "C=CC(C)(C)CC(C)C + chlorine (ClCl) = C=CC(C)(C)CC(C)CCl + hydrogen chloride (Cl)", "reaction_enthalpy_kj_per_mol": -125.1, "gibbs_energy_of_reaction_kj_per_mol": -120.7}
{"reaction": "C=CC(C)(C)CC(C)C + hydrogen ([H][H]) = CCC(C)(C)CC(C)C", "reaction_enthalpy_kj_per_mol": -121.1, "gibbs_energy_of_reaction_kj_per_mol": -84.8}
{"reaction": "C=CC(C)(C)CC(C)C + methane (C) = propene (C=CC) + CC(C)CC(C)C", "reaction_enthalpy_kj_per_mol": 10.1, "gibbs_energy_of_reaction_kj_per_mol": 0.3}
{"reaction": "C=CC(C)(C)CC(C)C + 1,3-butadiene (C=CC=C) = CC(C)CC(C)(C)C1CC=CCC1", "reaction_enthalpy_kj_per_mol": -152.9, "gibbs_energy_of_reaction_kj_per_mol": -89.0}
{"reaction": "C=CC(C)(C)CC(C)C + bromine (BrBr) = CC(C)CC(C)(C)C(Br)CBr", "reaction_enthalpy_kj_per_mol": -107.6, "gibbs_energy_of_reaction_kj_per_mol": -58.1}
{"reaction": "C=CC(C)(C)CC(C)C + hydrogen chloride (Cl) = CC(C)CC(C)(C)CCCl", "reaction_enthalpy_kj_per_mol": -57.7, "gibbs_energy_of_reaction_kj_per_mol": -12.0}
{"reaction": "C=CC(C)(C)CC(C)C + water (O) = CC(C)CC(C)(C)C(C)O", "reaction_enthalpy_kj_per_mol": -42.2, "gibbs_energy_of_reaction_kj_per_mol": 4.9}
{"reaction": "C=CC(C)(C)CC(C)C + water (O) = CC(C)CC(C)(C)CCO", "reaction_enthalpy_kj_per_mol": -27.2, "gibbs_energy_of_reaction_kj_per_mol": 18.4}
{"reaction": "Fc1cccc(C2CC2)c1 + chlorine (ClCl) = Fc1ccc(Cl)c(C2CC2)c1 + hydrogen chloride (Cl)", "reaction_enthalpy_kj_per_mol": -117.8, "gibbs_energy_of_reaction_kj_per_mol": -115.7}
{"reaction": "Fc1cccc(C2CC2)c1 + hydrogen ([H][H]) = CC(C)c1cccc(F)c1", "reaction_enthalpy_kj_per_mol": -153.0, "gibbs_energy_of_reaction_kj_per_mol": -119.9}
{"reaction": "Fc1cccc(C2CC2)c1 + nitric acid (O[N+](=O)[O-]) = O=[N+]([O-])c1ccc(F)cc1C1CC1 + water (O)", "reaction_enthalpy_kj_per_mol": -112.8, "gibbs_energy_of_reaction_kj_per_mol": -106.4}
{"reaction": "Fc1cccc(C2CC2)c1 + chlorine (ClCl) = Fc1cccc(C2CC2)c1Cl + hydrogen chloride (Cl)", "reaction_enthalpy_kj_per_mol": -109.6, "gibbs_energy_of_reaction_kj_per_mol": -107.3}
{"reaction": "Fc1cccc(C2CC2)c1 + hydrogen ([H][H]) = CCCc1cccc(F)c1", "reaction_enthalpy_kj_per_mol": -149.1, "gibbs_energy_of_reaction_kj_per_mol": -117.8}
{"reaction": "Fc1cccc(C2CC2)c1 + chlorine (ClCl) = Fc1cccc(C2(Cl)CC2)c1 + hydrogen chloride (Cl)", "reaction_enthalpy_kj_per_mol": -116.1, "gibbs_energy_of_reaction_kj_per_mol": -113.2}
{"reaction": "Fc1cccc(C2CC2)c1 + nitric acid (O[N+](=O)[O-]) = O=[N+]([O-])c1ccc(C2CC2)cc1F + water (O)", "reaction_enthalpy_kj_per_mol": -100.6, "gibbs_energy_of_reaction_kj_per_mol": -94.6}
{"reaction": "Fc1cccc(C2CC2)c1 + chlorine (ClCl) = Fc1cccc(C2CC2Cl)c1 + hydrogen chloride (Cl)", "reaction_enthalpy_kj_per_mol": -113.4, "gibbs_energy_of_reaction_kj_per_mol": -111.6}